Relaxed molecules, computed positions (Å). Atoms in the order of the SMILES, hydrogens last

CC(=O)N/C=C(/Cl)C1CC1

Bonds of each atom but hydrogen, with their lengths:
C1: C2 1.508, H11 1.085, H12 1.090, H13 1.088
C2: C1 1.508, O3 1.213, N4 1.373
O3: C2 1.213
N4: C2 1.373, C5 1.391, H14 1.004
C5: N4 1.391, C6 1.338, H15 1.078
C6: C5 1.338, Cl7 1.738, C8 1.478
Cl7: C6 1.738
C8: C6 1.478, C9 1.501, C10 1.515, H16 1.084
C9: C8 1.501, C10 1.498, H17 1.079, H18 1.080
C10: C8 1.515, C9 1.498, H19 1.080, H20 1.080

Double bonds: C2=O3, C5=C6

Angles: C1–C2–O3 123°, C1–C2–N4 115°, O3–C2–N4 122°, C2–N4–C5 122°, N4–C5–C6 123°, C5–C6–Cl7 118°, C5–C6–C8 126°, Cl7–C6–C8 116°, C6–C8–C9 119°, C6–C8–C10 119°, C9–C8–C10 60°, C8–C9–C10 61°, C8–C10–C9 60°

atom,x (Å),y (Å),z (Å)
C1,2.684,0.544,1.845
C2,1.607,-0.509,1.780
O3,1.501,-1.394,2.603
N4,0.768,-0.408,0.698
C5,-0.242,-1.333,0.456
C6,-1.079,-1.236,-0.583
Cl7,-2.247,-2.501,-0.817
C8,-1.075,-0.160,-1.596
C9,-2.318,0.656,-1.801
C10,-1.126,1.286,-1.148
H11,2.839,0.821,2.883
H12,3.611,0.114,1.467
H13,2.445,1.428,1.258
H14,0.887,0.351,0.052
H15,-0.287,-2.138,1.172
H16,-0.498,-0.366,-2.490
H17,-2.563,0.948,-2.810
H18,-3.162,0.417,-1.171
H19,-1.190,1.473,-0.086
H20,-0.557,2.009,-1.713

N#C[C@@H](C=O)/C=C/CF

Bonds of each atom but hydrogen, with their lengths:
N1: C2 1.156
C2: N1 1.156, C3 1.461
C3: C2 1.461, C4 1.532, C6 1.510, H10 1.090
C4: C3 1.532, O5 1.200, H11 1.102
O5: C4 1.200
C6: C3 1.510, C7 1.330, H12 1.082
C7: C6 1.330, C8 1.490, H13 1.084
C8: C7 1.490, F9 1.381, H14 1.091, H15 1.091
F9: C8 1.381

Double bonds: C4=O5, C6=C7
Triple bond: N1#C2

Angles: N1–C2–C3 178°, C2–C3–C4 110°, C2–C3–C6 112°, C4–C3–C6 107°, C3–C4–O5 122°, C3–C6–C7 125°, C6–C7–C8 124°, C7–C8–F9 111°

atom,x (Å),y (Å),z (Å)
N1,-2.935,-0.677,-0.639
C2,-1.961,-0.851,-0.042
C3,-0.703,-1.085,0.664
C4,-0.036,-2.354,0.125
O5,0.522,-3.140,0.840
C6,0.275,0.052,0.486
C7,0.091,1.086,-0.330
C8,1.084,2.182,-0.508
F9,2.215,1.962,0.254
H10,-0.903,-1.249,1.723
H11,-0.063,-2.467,-0.971
H12,1.188,-0.038,1.060
H13,-0.822,1.183,-0.906
H14,1.392,2.253,-1.552
H15,0.658,3.140,-0.206

N#Cc1ccc(NC(=O)NF)cc1

Bonds of each atom but hydrogen, with their lengths:
N1: C2 1.159
C2: N1 1.159, C3 1.433
C3: C2 1.433, C4 1.396, C13 1.395
C4: C3 1.396, C5 1.383, H14 1.079
C5: C4 1.383, C6 1.397, H15 1.082
C6: C5 1.397, N7 1.402, C12 1.396
N7: C6 1.402, C8 1.356, H16 1.005
C8: N7 1.356, O9 1.208, N10 1.420
O9: C8 1.208
N10: C8 1.420, F11 1.415, H17 1.015
F11: N10 1.415
C12: C6 1.396, C13 1.387, H18 1.075
C13: C3 1.395, C12 1.387, H19 1.080

Double bond: C8=O9
Triple bond: N1#C2
Aromatic bonds: C3:C4, C3:C13, C4:C5, C5:C6, C6:C12, C12:C13

Angles: N1–C2–C3 180°, C2–C3–C4 120°, C2–C3–C13 120°, C4–C3–C13 120°, C3–C4–C5 120°, C4–C5–C6 121°, C5–C6–N7 117°, C5–C6–C12 120°, N7–C6–C12 123°, C6–N7–C8 127°, N7–C8–O9 128°, N7–C8–N10 114°, O9–C8–N10 118°, C8–N10–F11 112°, C6–C12–C13 119°, C3–C13–C12 121°

atom,x (Å),y (Å),z (Å)
N1,4.229,-2.409,-1.689
C2,3.271,-1.858,-1.341
C3,2.087,-1.173,-0.915
C4,1.523,-0.182,-1.721
C5,0.381,0.475,-1.302
C6,-0.213,0.155,-0.079
N7,-1.370,0.867,0.267
C8,-2.089,0.754,1.411
O9,-1.885,0.023,2.351
N10,-3.270,1.543,1.430
F11,-3.161,2.665,0.575
C12,0.346,-0.835,0.731
C13,1.492,-1.490,0.306
H14,1.978,0.067,-2.667
H15,-0.057,1.243,-1.926
H16,-1.691,1.559,-0.387
H17,-3.388,1.938,2.357
H18,-0.111,-1.083,1.672
H19,1.930,-2.258,0.927

COC(=O)[C@@H]1C(=O)N[C@@H]1S

Bonds of each atom but hydrogen, with their lengths:
C1: O2 1.435, H11 1.087, H12 1.084, H13 1.086
O2: C1 1.435, C3 1.334
C3: O2 1.334, O4 1.207, C5 1.498
O4: C3 1.207
C5: C3 1.498, C6 1.550, C9 1.565, H14 1.086
C6: C5 1.550, O7 1.197, N8 1.364
O7: C6 1.197
N8: C6 1.364, C9 1.457, H15 1.006
C9: C5 1.565, N8 1.457, S10 1.796, H16 1.088
S10: C9 1.796, H17 1.340

Double bonds: C3=O4, C6=O7

Angles: C1–O2–C3 114°, O2–C3–O4 124°, O2–C3–C5 112°, O4–C3–C5 124°, C3–C5–C6 113°, C3–C5–C9 118°, C6–C5–C9 85°, C5–C6–O7 135°, C5–C6–N8 91°, O7–C6–N8 134°, C6–N8–C9 96°, C5–C9–N8 87°, C5–C9–S10 122°, N8–C9–S10 118°

atom,x (Å),y (Å),z (Å)
C1,-2.003,1.468,-1.704
O2,-1.686,0.446,-0.748
C3,-0.416,0.448,-0.340
O4,0.421,1.221,-0.738
C5,-0.165,-0.611,0.690
C6,0.568,-0.077,1.947
O7,0.303,0.713,2.807
N8,1.642,-0.882,1.703
C9,1.099,-1.515,0.508
S10,2.098,-1.465,-0.984
H11,-1.803,2.449,-1.281
H12,-3.059,1.347,-1.916
H13,-1.410,1.335,-2.604
H14,-1.073,-1.163,0.916
H15,2.510,-1.015,2.193
H16,0.864,-2.568,0.649
H17,2.116,-0.130,-1.097

CN(C)/C=C/C=C/C=C\c1ccco1

Bonds of each atom but hydrogen, with their lengths:
C1: N2 1.444, H15 1.087, H16 1.089, H17 1.097
N2: C1 1.444, C3 1.448, C4 1.377
C3: N2 1.448, H18 1.097, H19 1.089, H20 1.088
C4: N2 1.377, C5 1.352, H21 1.084
C5: C4 1.352, C6 1.440, H22 1.081
C6: C5 1.440, C7 1.354, H23 1.087
C7: C6 1.354, C8 1.442, H24 1.081
C8: C7 1.442, C9 1.353, H25 1.083
C9: C8 1.353, C10 1.440, H26 1.082
C10: C9 1.440, C11 1.367, O14 1.366
C11: C10 1.367, C12 1.428, H27 1.075
C12: C11 1.428, C13 1.355, H28 1.075
C13: C12 1.355, O14 1.359, H29 1.073
O14: C10 1.366, C13 1.359

Double bonds: C4=C5, C6=C7, C8=C9
Aromatic bonds: C10:C11, C10:O14, C11:C12, C12:C13, C13:O14

Angles: C1–N2–C3 115°, C1–N2–C4 117°, C3–N2–C4 116°, N2–C4–C5 127°, C4–C5–C6 122°, C5–C6–C7 124°, C6–C7–C8 122°, C7–C8–C9 128°, C8–C9–C10 129°, C9–C10–C11 130°, C9–C10–O14 121°, C11–C10–O14 109°, C10–C11–C12 107°, C11–C12–C13 106°, C12–C13–O14 111°, C10–O14–C13 107°

atom,x (Å),y (Å),z (Å)
C1,3.516,-1.591,-1.551
N2,2.676,-2.721,-1.230
C3,2.811,-3.850,-2.126
C4,1.404,-2.455,-0.775
C5,0.894,-1.251,-0.430
C6,-0.427,-1.125,0.128
C7,-0.993,0.047,0.501
C8,-2.325,0.106,1.050
C9,-3.011,1.193,1.473
C10,-2.611,2.576,1.494
C11,-3.297,3.681,1.916
C12,-2.434,4.801,1.716
C13,-1.290,4.301,1.189
O14,-1.377,2.952,1.045
H15,4.511,-1.950,-1.803
H16,3.595,-0.932,-0.688
H17,3.124,-1.011,-2.396
H18,2.488,-3.613,-3.147
H19,3.852,-4.169,-2.157
H20,2.209,-4.678,-1.757
H21,0.789,-3.340,-0.658
H22,1.474,-0.347,-0.556
H23,-1.000,-2.040,0.252
H24,-0.434,0.965,0.388
H25,-2.837,-0.845,1.133
H26,-4.010,1.038,1.858
H27,-4.294,3.683,2.317
H28,-2.636,5.834,1.935
H29,-0.365,4.746,0.877

COc1cccnc1B(O)O

Bonds of each atom but hydrogen, with their lengths:
C1: O2 1.419, H12 1.086, H13 1.090, H14 1.090
O2: C1 1.419, C3 1.363
C3: O2 1.363, C4 1.390, C8 1.404
C4: C3 1.390, C5 1.390, H15 1.078
C5: C4 1.390, C6 1.386, H16 1.080
C6: C5 1.386, N7 1.334, H17 1.081
N7: C6 1.334, C8 1.344
C8: C3 1.404, N7 1.344, B9 1.590
B9: C8 1.590, O10 1.355, O11 1.353
O10: B9 1.355, H18 0.960
O11: B9 1.353, H19 0.965

Aromatic bonds: C3:C4, C3:C8, C4:C5, C5:C6, C6:N7, N7:C8

Angles: C1–O2–C3 117°, O2–C3–C4 124°, O2–C3–C8 116°, C4–C3–C8 120°, C3–C4–C5 118°, C4–C5–C6 119°, C5–C6–N7 123°, C6–N7–C8 120°, C3–C8–N7 121°, C3–C8–B9 125°, N7–C8–B9 114°, C8–B9–O10 124°, C8–B9–O11 117°, O10–B9–O11 119°

atom,x (Å),y (Å),z (Å)
C1,0.762,-0.129,-2.597
O2,-0.180,-0.312,-1.552
C3,0.207,0.044,-0.294
C4,1.450,0.588,0.006
C5,1.719,0.909,1.331
C6,0.750,0.676,2.294
N7,-0.442,0.152,2.002
C8,-0.731,-0.168,0.729
B9,-2.183,-0.784,0.530
O10,-2.678,-1.169,-0.671
O11,-2.952,-0.923,1.634
H12,0.276,-0.480,-3.502
H13,1.663,-0.716,-2.416
H14,1.023,0.923,-2.708
H15,2.194,0.761,-0.755
H16,2.672,1.334,1.608
H17,0.930,0.917,3.332
H18,-2.031,-1.020,-1.365
H19,-2.447,-0.603,2.391